**Tautomeric equilibria (calculated, gas phase, 298.15 K, from a machine-learned potential, ±2 kJ/mol)**

tautomer A	tautomer B	ΔH (A to B) (kJ/mol)	ΔG (A to B) (kJ/mol)
CCCOC(=O)C(N)C(=O)OC	CCCOC(O)=C(N)C(=O)OC	50	51
CCCOC(=O)C(N)C(=O)OC	CCCOC(O)C(=N)C(=O)OC	83	85
CCCOC(=O)C(N)C(=O)OC	CCCOC(=O)C(=N)C(O)OC	84	86
CCCOC(=O)C(N)C(=O)OC	CCCOC(=O)C(N)=C(O)OC	68	69
Nc1ccc(CC(=O)OP(=O)(O)O)cc1	Nc1ccc(C=C(O)OP(=O)(O)O)cc1	80	78
CC(C)(C)CNC(=O)C(N)Cl	CC(C)(C)CN=C(O)C(N)Cl	66	66
CC(C)(C)CNC(=O)C(N)Cl	CC(C)(C)CNC(O)=C(N)Cl	121	120
CC(C)(C)CNC(=O)C(N)Cl	CC(C)(C)CNC(O)C(=N)Cl	96	96